Computed bond lengths and angles (gas phase, atoms numbered as in the SMILES, hydrogens last):

C=C(C)/C=C/[C@@H](O)c1ccc(Cl)cc1:

{"bond": "C1=C2", "length_angstrom": 1.341}
{"bond": "C2-C3", "length_angstrom": 1.499}
{"bond": "C2-C4", "length_angstrom": 1.461}
{"bond": "C4=C5", "length_angstrom": 1.340}
{"bond": "C5-C6", "length_angstrom": 1.498}
{"bond": "C6-O7", "length_angstrom": 1.423}
{"bond": "C6-C8", "length_angstrom": 1.512}
{"bond": "C8:C9", "length_angstrom": 1.391}
{"bond": "C9:C10", "length_angstrom": 1.392}
{"bond": "C10:C11", "length_angstrom": 1.386}
{"bond": "C11-Cl12", "length_angstrom": 1.733}
{"bond": "C11:C13", "length_angstrom": 1.390}
{"bond": "C13:C14", "length_angstrom": 1.387}
{"bond": "C14:C8", "length_angstrom": 1.395}
{"bond": "C1-H15", "length_angstrom": 1.081}
{"bond": "C1-H16", "length_angstrom": 1.081}
{"bond": "C3-H17", "length_angstrom": 1.091}
{"bond": "C3-H18", "length_angstrom": 1.087}
{"bond": "C3-H19", "length_angstrom": 1.091}
{"bond": "C4-H20", "length_angstrom": 1.086}
{"bond": "C5-H21", "length_angstrom": 1.084}
{"bond": "C6-H22", "length_angstrom": 1.096}
{"bond": "O7-H23", "length_angstrom": 0.959}
{"bond": "C9-H24", "length_angstrom": 1.079}
{"bond": "C10-H25", "length_angstrom": 1.080}
{"bond": "C13-H26", "length_angstrom": 1.080}
{"bond": "C14-H27", "length_angstrom": 1.083}

{"angle": "C1-C2-C3", "value_degrees": 121.9}
{"angle": "C1-C2-C4", "value_degrees": 119.5}
{"angle": "C3-C2-C4", "value_degrees": 118.6}
{"angle": "C2-C4-C5", "value_degrees": 125.4}
{"angle": "C4-C5-C6", "value_degrees": 123.0}
{"angle": "C5-C6-O7", "value_degrees": 110.8}
{"angle": "C5-C6-C8", "value_degrees": 111.3}
{"angle": "O7-C6-C8", "value_degrees": 108.1}
{"angle": "C6-C8-C9", "value_degrees": 121.8}
{"angle": "C6-C8-C14", "value_degrees": 119.0}
{"angle": "C9-C8-C14", "value_degrees": 119.2}
{"angle": "C8-C9-C10", "value_degrees": 120.5}
{"angle": "C9-C10-C11", "value_degrees": 119.4}
{"angle": "C10-C11-Cl12", "value_degrees": 119.6}

C=C(C)/C=C\[C@@H](O)c1ccc(Cl)cc1:

{"bond": "C1=C2", "length_angstrom": 1.343}
{"bond": "C2-C3", "length_angstrom": 1.502}
{"bond": "C2-C4", "length_angstrom": 1.467}
{"bond": "C4=C5", "length_angstrom": 1.344}
{"bond": "C5-C6", "length_angstrom": 1.501}
{"bond": "C6-O7", "length_angstrom": 1.425}
{"bond": "C6-C8", "length_angstrom": 1.514}
{"bond": "C8:C9", "length_angstrom": 1.395}
{"bond": "C9:C10", "length_angstrom": 1.388}
{"bond": "C10:C11", "length_angstrom": 1.389}
{"bond": "C11-Cl12", "length_angstrom": 1.733}
{"bond": "C11:C13", "length_angstrom": 1.386}
{"bond": "C13:C14", "length_angstrom": 1.392}
{"bond": "C14:C8", "length_angstrom": 1.392}
{"bond": "C1-H15", "length_angstrom": 1.081}
{"bond": "C1-H16", "length_angstrom": 1.081}
{"bond": "C3-H17", "length_angstrom": 1.090}
{"bond": "C3-H18", "length_angstrom": 1.088}
{"bond": "C3-H19", "length_angstrom": 1.090}
{"bond": "C4-H20", "length_angstrom": 1.085}
{"bond": "C5-H21", "length_angstrom": 1.085}
{"bond": "C6-H22", "length_angstrom": 1.089}
{"bond": "O7-H23", "length_angstrom": 0.959}
{"bond": "C9-H24", "length_angstrom": 1.082}
{"bond": "C10-H25", "length_angstrom": 1.080}
{"bond": "C13-H26", "length_angstrom": 1.080}
{"bond": "C14-H27", "length_angstrom": 1.079}

{"angle": "C1-C2-C3", "value_degrees": 119.9}
{"angle": "C1-C2-C4", "value_degrees": 117.6}
{"angle": "C3-C2-C4", "value_degrees": 122.5}
{"angle": "C2-C4-C5", "value_degrees": 131.7}
{"angle": "C4-C5-C6", "value_degrees": 130.5}
{"angle": "C5-C6-O7", "value_degrees": 109.6}
{"angle": "C5-C6-C8", "value_degrees": 111.2}
{"angle": "O7-C6-C8", "value_degrees": 107.8}
{"angle": "C6-C8-C9", "value_degrees": 119.6}
{"angle": "C6-C8-C14", "value_degrees": 121.3}
{"angle": "C9-C8-C14", "value_degrees": 119.1}
{"angle": "C8-C9-C10", "value_degrees": 120.9}
{"angle": "C9-C10-C11", "value_degrees": 119.0}
{"angle": "C10-C11-Cl12", "value_degrees": 119.4}

C=C(C)/C=C/[C@@H](O)c1ccncc1:

{"bond": "C1=C2", "length_angstrom": 1.341}
{"bond": "C2-C3", "length_angstrom": 1.499}
{"bond": "C2-C4", "length_angstrom": 1.461}
{"bond": "C4=C5", "length_angstrom": 1.340}
{"bond": "C5-C6", "length_angstrom": 1.499}
{"bond": "C6-O7", "length_angstrom": 1.422}
{"bond": "C6-C8", "length_angstrom": 1.509}
{"bond": "C8:C9", "length_angstrom": 1.393}
{"bond": "C9:C10", "length_angstrom": 1.387}
{"bond": "C10:N11", "length_angstrom": 1.337}
{"bond": "N11:C12", "length_angstrom": 1.333}
{"bond": "C12:C13", "length_angstrom": 1.392}
{"bond": "C13:C8", "length_angstrom": 1.388}
{"bond": "C1-H14", "length_angstrom": 1.081}
{"bond": "C1-H15", "length_angstrom": 1.081}
{"bond": "C3-H16", "length_angstrom": 1.091}
{"bond": "C3-H17", "length_angstrom": 1.087}
{"bond": "C3-H18", "length_angstrom": 1.091}
{"bond": "C4-H19", "length_angstrom": 1.086}
{"bond": "C5-H20", "length_angstrom": 1.084}
{"bond": "C6-H21", "length_angstrom": 1.096}
{"bond": "O7-H22", "length_angstrom": 0.960}
{"bond": "C9-H23", "length_angstrom": 1.082}
{"bond": "C10-H24", "length_angstrom": 1.083}
{"bond": "C12-H25", "length_angstrom": 1.083}
{"bond": "C13-H26", "length_angstrom": 1.079}

{"angle": "C1-C2-C3", "value_degrees": 121.9}
{"angle": "C1-C2-C4", "value_degrees": 119.5}
{"angle": "C3-C2-C4", "value_degrees": 118.6}
{"angle": "C2-C4-C5", "value_degrees": 125.3}
{"angle": "C4-C5-C6", "value_degrees": 122.9}
{"angle": "C5-C6-O7", "value_degrees": 111.0}
{"angle": "C5-C6-C8", "value_degrees": 111.0}
{"angle": "O7-C6-C8", "value_degrees": 108.0}
{"angle": "C6-C8-C9", "value_degrees": 119.8}
{"angle": "C6-C8-C13", "value_degrees": 122.4}
{"angle": "C9-C8-C13", "value_degrees": 117.8}
{"angle": "C8-C9-C10", "value_degrees": 119.1}
{"angle": "C9-C10-N11", "value_degrees": 123.8}
{"angle": "C10-N11-C12", "value_degrees": 116.5}

C=C(C)/C=C\[C@@H](O)c1ccncc1:

{"bond": "C1=C2", "length_angstrom": 1.339}
{"bond": "C2-C3", "length_angstrom": 1.503}
{"bond": "C2-C4", "length_angstrom": 1.473}
{"bond": "C4=C5", "length_angstrom": 1.340}
{"bond": "C5-C6", "length_angstrom": 1.498}
{"bond": "C6-O7", "length_angstrom": 1.426}
{"bond": "C6-C8", "length_angstrom": 1.511}
{"bond": "C8:C9", "length_angstrom": 1.392}
{"bond": "C9:C10", "length_angstrom": 1.389}
{"bond": "C10:N11", "length_angstrom": 1.335}
{"bond": "N11:C12", "length_angstrom": 1.336}
{"bond": "C12:C13", "length_angstrom": 1.390}
{"bond": "C13:C8", "length_angstrom": 1.391}
{"bond": "C1-H14", "length_angstrom": 1.080}
{"bond": "C1-H15", "length_angstrom": 1.081}
{"bond": "C3-H16", "length_angstrom": 1.087}
{"bond": "C3-H17", "length_angstrom": 1.091}
{"bond": "C3-H18", "length_angstrom": 1.091}
{"bond": "C4-H19", "length_angstrom": 1.086}
{"bond": "C5-H20", "length_angstrom": 1.084}
{"bond": "C6-H21", "length_angstrom": 1.094}
{"bond": "O7-H22", "length_angstrom": 0.959}
{"bond": "C9-H23", "length_angstrom": 1.081}
{"bond": "C10-H24", "length_angstrom": 1.083}
{"bond": "C12-H25", "length_angstrom": 1.082}
{"bond": "C13-H26", "length_angstrom": 1.079}

{"angle": "C1-C2-C3", "value_degrees": 121.6}
{"angle": "C1-C2-C4", "value_degrees": 123.4}
{"angle": "C3-C2-C4", "value_degrees": 114.9}
{"angle": "C2-C4-C5", "value_degrees": 127.9}
{"angle": "C4-C5-C6", "value_degrees": 126.8}
{"angle": "C5-C6-O7", "value_degrees": 109.8}
{"angle": "C5-C6-C8", "value_degrees": 112.7}
{"angle": "O7-C6-C8", "value_degrees": 107.4}
{"angle": "C6-C8-C9", "value_degrees": 121.3}
{"angle": "C6-C8-C13", "value_degrees": 121.1}
{"angle": "C9-C8-C13", "value_degrees": 117.5}
{"angle": "C8-C9-C10", "value_degrees": 119.1}
{"angle": "C9-C10-N11", "value_degrees": 123.9}
{"angle": "C10-N11-C12", "value_degrees": 116.4}

C=C[C@@H](O)Br:

{"bond": "C1=C2", "length_angstrom": 1.331}
{"bond": "C2-C3", "length_angstrom": 1.491}
{"bond": "C3-O4", "length_angstrom": 1.373}
{"bond": "C3-Br5", "length_angstrom": 1.997}
{"bond": "C1-H6", "length_angstrom": 1.081}
{"bond": "C1-H7", "length_angstrom": 1.079}
{"bond": "C2-H8", "length_angstrom": 1.081}
{"bond": "C3-H9", "length_angstrom": 1.085}
{"bond": "O4-H10", "length_angstrom": 0.962}

{"angle": "C1-C2-C3", "value_degrees": 123.3}
{"angle": "C2-C3-O4", "value_degrees": 115.7}
{"angle": "C2-C3-Br5", "value_degrees": 106.7}
{"angle": "O4-C3-Br5", "value_degrees": 110.7}